**Computed electron affinities of radicals (gas phase, 298.15 K, machine-learned potential, ±0.5 kcal/mol)**

radical	anion	electron affinity (kcal/mol)
OCCC1=CC=C[N]1	OCCc1ccc[n-]1	59.0
O=CN1CCC([S])C1	O=CN1CCC([S-])C1	60.9
O=C1[CH]CCCN1CO	O=C1[CH-]CCCN1CO	39.1
[O]CN1CCCCC1=O	O=C1CCCCN1C[O-]	55.8